Conformers of C/N=C\[S@@](C)=O, computed (gas phase, atoms numbered as in the SMILES, hydrogens last, machine-learned potential, ±0.4 kJ/mol)

| conformer | shape | energy above the lowest (kJ/mol) |
| --- | --- | --- |
| 1 | N2-C3-S4-C5 86° | 0.00 |
| 2 | N2-C3-S4-C5 -160° | 5.54 |